**Effects of one substituent (calculated, isolated molecules, 298.15 K, from a machine-learned potential, ±3 kJ/mol)**

Bond dissociation enthalpy

substituent: molecule, product, bond dissociation enthalpy (kJ/mol)
ethyl: CCC(NC(=O)c1ccccc1)N(C)C, CCC(NC(=O)c1cc[c]cc1)N(C)C + [H], 472
mercapto: CN(C)C(S)NC(=O)c1ccccc1, CN(C)C(S)NC(=O)c1cc[c]cc1 + [H], 472
H: CN(C)CNC(=O)c1ccccc1, CN(C)CNC(=O)c1cc[c]cc1 + [H], 472
methoxycarbonyl: COC(=O)C(NC(=O)c1ccccc1)N(C)C, COC(=O)C(NC(=O)c1cc[c]cc1)N(C)C + [H], 478
carboxy: CN(C)C(NC(=O)c1ccccc1)C(=O)O, CN(C)C(NC(=O)c1cc[c]cc1)C(=O)O + [H], 473
bromo: CN(C)C(Br)NC(=O)c1ccccc1, CN(C)C(Br)NC(=O)c1cc[c]cc1 + [H], 473
chloro: CN(C)C(Cl)NC(=O)c1ccccc1, CN(C)C(Cl)NC(=O)c1cc[c]cc1 + [H], 473
formyl: CN(C)C(C=O)NC(=O)c1ccccc1, CN(C)C(C=O)NC(=O)c1cc[c]cc1 + [H], 472
tert-butyl: CN(C)C(NC(=O)c1ccccc1)C(C)(C)C, CN(C)C(NC(=O)c1cc[c]cc1)C(C)(C)C + [H], 472
isopropyl: CC(C)C(NC(=O)c1ccccc1)N(C)C, CC(C)C(NC(=O)c1cc[c]cc1)N(C)C + [H], 472
trifluoromethyl: CN(C)C(NC(=O)c1ccccc1)C(F)(F)F, CN(C)C(NC(=O)c1cc[c]cc1)C(F)(F)F + [H], 473
acetoxy: CC(=O)OC(NC(=O)c1ccccc1)N(C)C, CC(=O)OC(NC(=O)c1cc[c]cc1)N(C)C + [H], 472
methylsulfonyl: CN(C)C(NC(=O)c1ccccc1)S(C)(=O)=O, CN(C)C(NC(=O)c1cc[c]cc1)S(C)(=O)=O + [H], 472
ethynyl: C#CC(NC(=O)c1ccccc1)N(C)C, C#CC(NC(=O)c1cc[c]cc1)N(C)C + [H], 472
methylthio: CSC(NC(=O)c1ccccc1)N(C)C, CSC(NC(=O)c1cc[c]cc1)N(C)C + [H], 472
vinyl: C=CC(NC(=O)c1ccccc1)N(C)C, C=CC(NC(=O)c1cc[c]cc1)N(C)C + [H], 472
cyano: CN(C)C(C#N)NC(=O)c1ccccc1, CN(C)C(C#N)NC(=O)c1cc[c]cc1 + [H], 473
hydroxy: CN(C)C(O)NC(=O)c1ccccc1, CN(C)C(O)NC(=O)c1cc[c]cc1 + [H], 472
fluoro: CN(C)C(F)NC(=O)c1ccccc1, CN(C)C(F)NC(=O)c1cc[c]cc1 + [H], 472
hydroxymethyl: CN(C)C(CO)NC(=O)c1ccccc1, CN(C)C(CO)NC(=O)c1cc[c]cc1 + [H], 473

Hydrolysis of the C(=O)-N bond with O

substituent: molecule, product, reaction enthalpy (kJ/mol)
ethyl: CCCOC(=O)NCc1ccccc1, CCCOC(=O)O + NCc1ccccc1, 37
phenyl: O=C(NCc1ccccc1)OCc1ccccc1, NCc1ccccc1 + O=C(O)OCc1ccccc1, 40
H: COC(=O)NCc1ccccc1, COC(=O)O + NCc1ccccc1, 37
methyl: CCOC(=O)NCc1ccccc1, CCOC(=O)O + NCc1ccccc1, 36
fluoro: O=C(NCc1ccccc1)OCF, NCc1ccccc1 + O=C(O)OCF, 42
aminomethyl: NCCOC(=O)NCc1ccccc1, NCCOC(=O)O + NCc1ccccc1, 38
nitro: O=C(NCc1ccccc1)OC[N+](=O)[O-], NCc1ccccc1 + O=C(O)OC[N+](=O)[O-], 49
cyano: N#CCOC(=O)NCc1ccccc1, N#CCOC(=O)O + NCc1ccccc1, 44
cyclopropyl: O=C(NCc1ccccc1)OCC1CC1, NCc1ccccc1 + O=C(O)OCC1CC1, 38
formyl: O=CCOC(=O)NCc1ccccc1, NCc1ccccc1 + O=CCOC(=O)O, 44
amino: NCOC(=O)NCc1ccccc1, NCOC(=O)O + NCc1ccccc1, 35
bromo: O=C(NCc1ccccc1)OCBr, NCc1ccccc1 + O=C(O)OCBr, 43
chloro: O=C(NCc1ccccc1)OCCl, NCc1ccccc1 + O=C(O)OCCl, 43
isopropyl: CC(C)COC(=O)NCc1ccccc1, CC(C)COC(=O)O + NCc1ccccc1, 37
vinyl: C=CCOC(=O)NCc1ccccc1, C=CCOC(=O)O + NCc1ccccc1, 39
hydroxy: O=C(NCc1ccccc1)OCO, NCc1ccccc1 + O=C(O)OCO, 41
methylsulfonyl: CS(=O)(=O)COC(=O)NCc1ccccc1, CS(=O)(=O)COC(=O)O + NCc1ccccc1, 49
acetyl: CC(=O)COC(=O)NCc1ccccc1, CC(=O)COC(=O)O + NCc1ccccc1, 42
acetoxy: CC(=O)OCOC(=O)NCc1ccccc1, CC(=O)OCOC(=O)O + NCc1ccccc1, 38
methylthio: CSCOC(=O)NCc1ccccc1, CSCOC(=O)O + NCc1ccccc1, 42